Electron affinities of radicals, calculated (gas phase, 298.15 K, from a machine-learned potential, ±0.5 kcal/mol):

radical: anion, electron affinity (kcal/mol)
CCC([O])=CN(C)C: CCC([O-])=CN(C)C, 27.0
NC(=O)[CH]NC(=O)OCS: NC(=O)[CH-]NC(=O)OCS, 38.0
[CH2]C(=O)NC1CCN(F)C1: [CH2-]C(=O)NC1CCN(F)C1, 43.2
[CH2]C(=O)c1oc(C(C)C)cc1N(C)C: [CH2-]C(=O)c1oc(C(C)C)cc1N(C)C, 45.4
O=C(O)[CH]NC(=O)CC(F)(F)F: O=C(O)[CH-]NC(=O)CC(F)(F)F, 47.7
O=C[CH]OC(=O)OCCc1ccccc1: O=C[CH-]OC(=O)OCCc1ccccc1, 49.3
O=C(O)[CH]P: O=C(O)[CH-]P, 49.7
[CH2]C(=O)N=CBr: [CH2-]C(=O)N=CBr, 56.5
NC(=O)CNC(=O)OC[S]: NC(=O)CNC(=O)OC[S-], 66.5
[C]#CC1CCC(CC)CC1C1CC1: [C-]#CC1CCC(CC)CC1C1CC1, 68.2
O=C(O)CNC(=O)[CH]C(F)(F)F: O=C(O)CNC(=O)[CH-]C(F)(F)F, 75.7
NC(=O)C[N]C(=O)OCS: NC(=O)C[N-]C(=O)OCS, 80.4
[NH]C(=O)CNC(=O)OCS: [NH-]C(=O)CNC(=O)OCS, 81.0
[O]C(=O)CP: O=C([O-])CP, 82.2
O=C(O)C[N]C(=O)CC(F)(F)F: O=C(O)C[N-]C(=O)CC(F)(F)F, 93.4
[O]C(=O)CNC(=O)CC(F)(F)F: O=C([O-])CNC(=O)CC(F)(F)F, 97.7